Conformers (computed, gas phase, atoms numbered as in the SMILES, hydrogens last, ±0.004 eV):

C=C[C@@H]1CC[C@H](C#CC#N)C[C@H]1[N+](=O)[O-]

conformer	shape	ΔE (eV)
1	C1-C2-C3-C4 -125°; C11-C12-N13-O14 -117°; C2 on C3 equatorial; C7 on C6 axial; N13 on C12 equatorial	0.000
2	C1-C2-C3-C4 4°; C11-C12-N13-O14 -111°; C2 on C3 equatorial; C7 on C6 axial; N13 on C12 equatorial	0.038
3	C1-C2-C3-C4 -121°; C11-C12-N13-O14 0°; C2 on C3 axial; C7 on C6 equatorial; N13 on C12 axial	0.088
4	C1-C2-C3-C4 134°; C11-C12-N13-O14 4°; C2 on C3 axial; C7 on C6 equatorial; N13 on C12 axial	0.094
5	C1-C2-C3-C4 -126°; C11-C12-N13-O14 62°	0.236

C=C[C@@H]1CC[C@@H](C#Cc2ccccc2)OC1

conformer	shape	ΔE (eV)
1	C1-C2-C3-C4 -121°; C2 on C3 equatorial; C7 on C6 equatorial	0.000
2	C1-C2-C3-C4 -112°; C2 on C3 axial; C7 on C6 axial	0.020
3	C1-C2-C3-C4 115°; C2 on C3 axial; C7 on C6 axial	0.022
4	C1-C2-C3-C4 -110°; C2 on C3 axial; C7 on C6 axial	0.023
5	C1-C2-C3-C4 121°; C2 on C3 equatorial; C7 on C6 equatorial	0.034

C=C[C@@H]1CC[C@H](C#Cc2ccccc2)OC1

conformer	shape	ΔE (eV)
1	C1-C2-C3-C4 -123°; C2 on C3 equatorial; C7 on C6 axial	0.000
2	C1-C2-C3-C4 3°; C2 on C3 equatorial; C7 on C6 axial	0.018
3	C1-C2-C3-C4 115°; C2 on C3 axial; C7 on C6 equatorial	0.096
4	C1-C2-C3-C4 -124°	0.274
5	C1-C2-C3-C4 3°	0.277

C=C[C@@H]1CC[C@H](C#Cc2cnccc2CCO)C1

conformer	shape	ΔE (eV)
1	C1-C2-C3-C4 -121°; C13-C14-C15-C16 97°; C14-C15-C16-O17 -63°; C15-C16-O17-H35 65°	0.000
2	C1-C2-C3-C4 -123°; C13-C14-C15-C16 91°; C14-C15-C16-O17 77°; C15-C16-O17-H35 -40°	0.026
3	C1-C2-C3-C4 121°; C13-C14-C15-C16 -96°; C14-C15-C16-O17 63°; C15-C16-O17-H35 -65°	0.042
4	C1-C2-C3-C4 -121°; C13-C14-C15-C16 -91°; C14-C15-C16-O17 -78°; C15-C16-O17-H35 38°	0.045
5	C1-C2-C3-C4 -122°; C13-C14-C15-C16 100°; C14-C15-C16-O17 179°; C15-C16-O17-H35 -178°	0.047

C=C[C@@H]1CC[C@@H](C(=C)C(N)=O)NC1

conformer	shape	ΔE (eV)
1	C1-C2-C3-C4 3°; C5-C6-C7-C8 10°; C6-C7-C9-N10 -16°; C7-C9-N10-H25 -21°; C2 on C3 equatorial; C7 on C6 equatorial; hydrogen bond N10-H···N12 2.04 Å	0.000
2	C1-C2-C3-C4 -120°; C5-C6-C7-C8 107°; C6-C7-C9-N10 152°; C7-C9-N10-H25 -173°; C2 on C3 equatorial; C7 on C6 equatorial	0.062
3	C1-C2-C3-C4 -121°; C5-C6-C7-C8 94°; C6-C7-C9-N10 -160°; C7-C9-N10-H25 22°; C2 on C3 equatorial; C7 on C6 equatorial	0.081
4	C1-C2-C3-C4 122°; C5-C6-C7-C8 107°; C6-C7-C9-N10 152°; C7-C9-N10-H25 -20°; C2 on C3 equatorial; C7 on C6 equatorial	0.087
5	C1-C2-C3-C4 -121°; C5-C6-C7-C8 124°; C6-C7-C9-N10 151°; C7-C9-N10-H25 -19°; C2 on C3 equatorial; C7 on C6 equatorial	0.113

C=C[C@@H]1CC[C@H](C(=C)C(N)=O)NC1

conformer	shape	ΔE (eV)
1	C1-C2-C3-C4 -116°; C5-C6-C7-C8 114°; C6-C7-C9-N10 -19°; C7-C9-N10-H25 -174°; C2 on C3 axial; C7 on C6 equatorial; hydrogen bond N10-H···N12 2.02 Å	0.000
2	C1-C2-C3-C4 -10°; C5-C6-C7-C8 114°; C6-C7-C9-N10 -17°; C7-C9-N10-H25 -10°; C2 on C3 axial; C7 on C6 equatorial; hydrogen bond N10-H···N12 2.05 Å	0.007
3	C1-C2-C3-C4 119°; C5-C6-C7-C8 -107°; C6-C7-C9-N10 -151°; C7-C9-N10-H25 20°; C2 on C3 axial; C7 on C6 equatorial	0.133
4	C1-C2-C3-C4 -119°; C5-C6-C7-C8 -9°; C6-C7-C9-N10 -152°; C7-C9-N10-H25 173°; C2 on C3 equatorial; C7 on C6 axial; hydrogen bond N12-H···O11 2.11 Å	0.170
5	C1-C2-C3-C4 -123°; C5-C6-C7-C8 114°; C6-C7-C9-N10 -14°; C7-C9-N10-H25 -174°; hydrogen bond N10-H···N12 2.02 Å	0.218